## Bond dissociation enthalpy by substituent, computed (gas phase, 298.15 K, from a machine-learned potential, ±0.5 kcal/mol)

substituent: molecule, product, bond dissociation enthalpy (kcal/mol)
- phenyl: CC(=O)N1CCN(c2ccccc2)CC1, CC(=O)N1C[CH]N(c2ccccc2)CC1 + [H], 91.3
- isopropyl: CC(=O)N1CCN(C(C)C)CC1, CC(=O)N1C[CH]N(C(C)C)CC1 + [H], 91.6
- H: CC(=O)N1CCNCC1, CC(=O)N1C[CH]NCC1 + [H], 92.6
- methyl: CC(=O)N1CCN(C)CC1, CC(=O)N1C[CH]N(C)CC1 + [H], 92.7
- vinyl: C=CN1CCN(C(C)=O)CC1, C=CN1[CH]CN(C(C)=O)CC1 + [H], 92.7
- ethyl: CCN1CCN(C(C)=O)CC1, CCN1[CH]CN(C(C)=O)CC1 + [H], 92.8
- dimethylamino: CC(=O)N1CCN(N(C)C)CC1, CC(=O)N1C[CH]N(N(C)C)CC1 + [H], 92.9
- carbamoyl: CC(=O)N1CCN(C(N)=O)CC1, CC(=O)N1C[CH]N(C(N)=O)CC1 + [H], 93.4
- benzyl: CC(=O)N1CCN(Cc2ccccc2)CC1, CC(=O)N1C[CH]N(Cc2ccccc2)CC1 + [H], 93.4
- methylthio: CSN1CCN(C(C)=O)CC1, CSN1[CH]CN(C(C)=O)CC1 + [H], 93.4
- aminomethyl: CC(=O)N1CCN(CN)CC1, CC(=O)N1C[CH]N(CN)CC1 + [H], 93.5
- amino: CC(=O)N1CCN(N)CC1, CC(=O)N1C[CH]N(N)CC1 + [H], 93.7
- hydroxymethyl: CC(=O)N1CCN(CO)CC1, CC(=O)N1C[CH]N(CO)CC1 + [H], 93.8
- ethynyl: C#CN1CCN(C(C)=O)CC1, C#CN1[CH]CN(C(C)=O)CC1 + [H], 94.1
- acetyl: CC(=O)N1CCN(C(C)=O)CC1, CC(=O)N1[CH]CN(C(C)=O)CC1 + [H], 94.1
- tert-butyl: CC(=O)N1CCN(C(C)(C)C)CC1, CC(=O)N1C[CH]N(C(C)(C)C)CC1 + [H], 94.2
- methoxycarbonyl: COC(=O)N1CCN(C(C)=O)CC1, COC(=O)N1[CH]CN(C(C)=O)CC1 + [H], 94.3
- mercapto: CC(=O)N1CCN(S)CC1, CC(=O)N1C[CH]N(S)CC1 + [H], 94.4
- formyl: CC(=O)N1CCN(C=O)CC1, CC(=O)N1C[CH]N(C=O)CC1 + [H], 94.5
- nitro: CC(=O)N1CCN([N+](=O)[O-])CC1, CC(=O)N1C[CH]N([N+](=O)[O-])CC1 + [H], 94.8
- carboxy: CC(=O)N1CCN(C(=O)O)CC1, CC(=O)N1C[CH]N(C(=O)O)CC1 + [H], 95.0
- cyano: CC(=O)N1CCN(C#N)CC1, CC(=O)N1C[CH]N(C#N)CC1 + [H], 95.4
- methoxy: CON1CCN(C(C)=O)CC1, CON1[CH]CN(C(C)=O)CC1 + [H], 95.8
- hydroxy: CC(=O)N1CCN(O)CC1, CC(=O)N1C[CH]N(O)CC1 + [H], 96.2
- cyclopropyl: CC(=O)N1CCN(C2CC2)CC1, CC(=O)N1C[CH]N(C2CC2)CC1 + [H], 96.5
- trifluoromethyl: CC(=O)N1CCN(C(F)(F)F)CC1, CC(=O)N1C[CH]N(C(F)(F)F)CC1 + [H], 96.7
- acetoxy: CC(=O)ON1CCN(C(C)=O)CC1, CC(=O)ON1[CH]CN(C(C)=O)CC1 + [H], 96.8
- acetamido: CC(=O)NN1CCN(C(C)=O)CC1, CC(=O)NN1[CH]CN(C(C)=O)CC1 + [H], 96.8
- fluoro: CC(=O)N1CCN(F)CC1, CC(=O)N1C[CH]N(F)CC1 + [H], 97.0
- methylsulfonyl: CC(=O)N1CCN(S(C)(=O)=O)CC1, CC(=O)N1C[CH]N(S(C)(=O)=O)CC1 + [H], 97.2